Conformers, computed (gas phase, atoms numbered as in the SMILES, hydrogens last, ±0.4 kJ/mol):

**O=[N+]([O-])[C@@H]1C[C@@H]2CC[C@H]2N[C@@H]1/C(=C/c1cc2[nH]cnc2nn1)NO**

conformer,shape,energy above the lowest (kJ/mol)
1,O1-N2-C4-C5 18°; N10-C11-C12-C13 -19°; C12-C13-C14-C15 -171°; C11-C12-N23-O24 -50°; C12-N23-O24-H41 113°; N2 on C4 equatorial; C7 on C6 equatorial; C8 on C9 equatorial; C12 on C11 axial; hydrogen bond N23-H···N22 1.92 Å; hydrogen bond O24-H···O3 2.02 Å,0.0
2,O1-N2-C4-C5 -84°; N10-C11-C12-C13 1°; C12-C13-C14-C15 -174°; C11-C12-N23-O24 -48°; C12-N23-O24-H41 144°; hydrogen bond N23-H···N22 1.90 Å,1.9
3,O1-N2-C4-C5 80°; N10-C11-C12-C13 -141°; C12-C13-C14-C15 -174°; C11-C12-N23-O24 139°; C12-N23-O24-H41 74°; hydrogen bond O24-H···N22 1.71 Å,5.0
4,O1-N2-C4-C5 44°; N10-C11-C12-C13 -23°; C12-C13-C14-C15 170°; C11-C12-N23-O24 48°; C12-N23-O24-H41 63°; hydrogen bond N23-H···N22 1.94 Å,8.7
5,O1-N2-C4-C5 -51°; N10-C11-C12-C13 25°; C12-C13-C14-C15 169°; C11-C12-N23-O24 68°; C12-N23-O24-H41 58°; hydrogen bond N23-H···N22 1.93 Å,9.2

**O=[N+]([O-])[C@@H]1C[C@@H]2CC[C@H]2N[C@H]1/C(=C\c1cc2[nH]cnc2nn1)NO**

conformer,shape,energy above the lowest (kJ/mol)
1,O1-N2-C4-C5 88°; N10-C11-C12-C13 70°; C12-C13-C14-C15 163°; C11-C12-N23-O24 -168°; C12-N23-O24-H41 -121°; N2 on C4 equatorial; C7 on C6 equatorial; C8 on C9 equatorial; C12 on C11 equatorial; hydrogen bond N10-H···N22 2.07 Å,0.0
2,O1-N2-C4-C5 -115°; N10-C11-C12-C13 78°; C12-C13-C14-C15 150°; C11-C12-N23-O24 165°; C12-N23-O24-H41 123°; N2 on C4 equatorial; C7 on C6 equatorial; C8 on C9 equatorial; C12 on C11 equatorial; hydrogen bond N10-H···N22 2.14 Å,3.7
3,O1-N2-C4-C5 -110°; N10-C11-C12-C13 -127°; C12-C13-C14-C15 -139°; C11-C12-N23-O24 -167°; C12-N23-O24-H41 -121°; N2 on C4 equatorial; C7 on C6 equatorial; C8 on C9 equatorial; C12 on C11 equatorial,3.9
4,O1-N2-C4-C5 68°; N10-C11-C12-C13 41°; C12-C13-C14-C15 -167°; C11-C12-N23-O24 49°; C12-N23-O24-H41 -111°; N2 on C4 equatorial; C7 on C6 equatorial; C8 on C9 equatorial; C12 on C11 equatorial; hydrogen bond N10-H···N22 2.03 Å; hydrogen bond O24-H···O1 2.23 Å,12.7